Calculated positions (nm) and forces (kJ/mol/nm, ±9), distorted molecules. Atoms in the order of the SMILES, hydrogens last

N#CCC1=CCC[C@H]1C(F)(F)F

Energy above the relaxed shape: 514.8 kJ/mol

Positions:
N1 -0.2586 -0.2367 -0.2200
C2 -0.1907 -0.1577 -0.2086
C3 -0.0927 -0.0360 -0.1788
C4 -0.0476 -0.0171 -0.0559
C5 -0.0685 -0.1148 0.0557
C6 0.0090 -0.0648 0.1885
C7 0.0250 0.0820 0.1564
C8 0.0298 0.1002 0.0062
C9 0.1698 0.0957 -0.0443
F10 0.2469 -0.0274 -0.0103
F11 0.1534 0.1063 -0.1944
F12 0.2434 0.2025 -0.0111
H13 -0.0237 -0.0285 -0.2662
H14 -0.1525 0.0713 -0.2007
H15 -0.1204 -0.2127 0.0525
H16 -0.0735 -0.0817 0.2683
H17 0.0776 -0.1218 0.1999
H18 -0.0451 0.1496 0.2103
H19 0.1194 0.1034 0.2098
H20 -0.0080 0.1900 -0.0182

Forces:
N1 -11128 -13090 -2073
C2 12892 15465 3064
C3 -4894 1206 -8487
C4 1576 -3953 11439
C5 1724 3093 -2057
C6 -13151 4856 -2663
C7 1506 125 2215
C8 1041 -3706 558
C9 1811 -670 -2641
F10 -2257 3642 -1212
F11 1111 -677 3405
F12 -411 -1468 -194
H13 -65 -407 883
H14 622 -2569 -8
H15 366 840 -346
H16 1679 319 -747
H17 8704 -6090 1634
H18 -18 -745 -804
H19 53 685 -778
H20 -1162 3147 -1190

COP(=O)(OC)c1ccc(SC)o1

Energy above the relaxed shape: 80.4 kJ/mol

Positions:
C1 0.2457 0.2468 0.0126
O2 0.1362 0.1576 0.0382
P3 0.1591 0.0036 0.0171
O4 0.2682 -0.0600 0.0904
O5 0.1711 -0.0041 -0.1405
C6 0.2096 -0.1294 -0.1987
C7 0.0021 -0.0660 0.0600
C8 -0.0283 -0.1579 0.1557
C9 -0.1692 -0.1775 0.1490
C10 -0.2019 -0.0891 0.0417
S11 -0.3721 -0.0786 -0.0208
C12 -0.3911 0.1005 -0.0052
O13 -0.1108 -0.0289 -0.0078
H14 0.3352 0.2118 0.0635
H15 0.2163 0.3435 0.0516
H16 0.2635 0.2535 -0.0944
H17 0.2268 -0.1104 -0.3041
H18 0.3003 -0.1665 -0.1515
H19 0.1294 -0.2020 -0.1870
H20 0.0427 -0.2033 0.2225
H21 -0.2304 -0.2411 0.2105
H22 -0.3915 0.1297 0.0995
H23 -0.4869 0.1248 -0.0504
H24 -0.3116 0.1514 -0.0587

Forces:
C1 9 14 18
O2 12 36 -17
P3 -221 -146 98
O4 7 17 -7
O5 30 20 -58
C6 26 33 -9
C7 1853 263 33
C8 -439 -175 158
C9 811 1551 -1632
C10 -8690 -5743 4399
S11 1294 256 219
C12 -151 -47 -40
O13 5614 3615 -2860
H14 0 1 -4
H15 -6 4 -1
H16 11 4 -23
H17 -5 -6 9
H18 -8 7 0
H19 -17 -21 5
H20 76 41 -25
H21 -210 160 -226
H22 5 9 0
H23 4 74 -4
H24 -6 36 -36

C#CCC(=O)O[C@H](C)CCc1ccccc1

Energy above the relaxed shape: 63.5 kJ/mol

Positions:
C1 0.1366 -0.3638 -0.1413
C2 0.1111 -0.2976 -0.0410
C3 0.0813 -0.2167 0.0772
C4 -0.0597 -0.1559 0.0758
O5 -0.1348 -0.1574 0.1656
O6 -0.0739 -0.0874 -0.0411
C7 -0.1935 -0.0083 -0.0512
C8 -0.3013 -0.0936 -0.1265
C9 -0.1568 0.1208 -0.1220
C10 -0.0878 0.2201 -0.0274
C11 0.0420 0.1765 0.0252
C12 0.1553 0.1569 -0.0581
C13 0.2770 0.1195 -0.0049
C14 0.2909 0.0923 0.1343
C15 0.1851 0.1139 0.2165
C16 0.0608 0.1536 0.1626
H17 0.1580 -0.4193 -0.2254
H18 0.0831 -0.2862 0.1676
H19 0.1524 -0.1421 0.0952
H20 -0.2346 0.0079 0.0533
H21 -0.3926 -0.0402 -0.1335
H22 -0.2617 -0.1164 -0.2241
H23 -0.3174 -0.1878 -0.0733
H24 -0.2521 0.1617 -0.1582
H25 -0.1031 0.0944 -0.2036
H26 -0.0733 0.3118 -0.0910
H27 -0.1539 0.2499 0.0504
H28 0.1457 0.1747 -0.1665
H29 0.3617 0.1029 -0.0698
H30 0.3859 0.0654 0.1739
H31 0.1905 0.0954 0.3200
H32 -0.0250 0.1656 0.2285

Forces:
C1 -740 1900 2918
C2 567 -846 -1859
C3 -1577 -2701 1133
C4 2660 649 -2307
O5 -1668 -179 1662
O6 -386 -237 693
C7 -1646 -773 654
C8 1732 64 835
C9 -2363 86 2884
C10 -98 1015 -2437
C11 1708 -532 989
C12 -605 383 -250
C13 142 -634 735
C14 317 721 -1685
C15 -1626 159 -594
C16 -134 70 -375
H17 264 -728 -1062
H18 9 857 -994
H19 967 1243 9
H20 658 90 -1096
H21 -791 457 -113
H22 -47 -98 -481
H23 4 204 -29
H24 258 207 106
H25 1920 -485 -2420
H26 63 -530 655
H27 -571 37 711
H28 81 -114 596
H29 21 87 -42
H30 525 -276 155
H31 171 -118 1032
H32 185 19 -26

CC(C)/C=C/[C@H](C=O)B(O)O

Energy above the relaxed shape: 1099.3 kJ/mol

Positions:
C1 0.0285 0.3092 0.0620
C2 -0.0567 0.1788 0.0848
C3 -0.0163 0.1591 0.2521
C4 0.0337 0.0720 0.0430
C5 -0.0245 -0.0396 -0.0358
C6 0.0431 -0.1481 -0.1076
C7 0.0384 -0.1127 -0.2460
O8 0.1036 -0.2090 -0.3251
B9 -0.0048 -0.2813 -0.0788
O10 0.0103 -0.3677 -0.1633
O11 -0.0792 -0.3000 0.0414
H12 -0.0314 0.4000 0.1156
H13 0.1063 0.3135 0.0786
H14 -0.0255 0.3312 -0.0551
H15 -0.1594 0.1684 0.1001
H16 -0.0621 0.0536 0.2863
H17 0.0701 0.1551 0.2715
H18 -0.0750 0.2376 0.2887
H19 0.1420 0.0475 0.0567
H20 -0.1415 -0.0170 -0.0634
H21 0.1435 -0.1510 -0.0892
H22 0.0334 -0.0213 -0.3142
H23 0.0517 -0.3608 -0.2391
H24 -0.1157 -0.4064 0.0516

Forces:
C1 -30186 1893 -7475
C2 7394 344 5510
C3 -13685 -2764 -3532
C4 -2524 -6681 -5185
C5 -1527 5739 2608
C6 -1855 5085 674
C7 5300 -4558 -7458
O8 -3119 4525 2577
B9 -3475 727 5785
O10 -2803 -7800 1579
O11 -643 -4201 -592
H12 1571 -1908 -786
H13 23123 502 4213
H14 2826 -26 2576
H15 -1454 140 -1266
H16 743 2274 -630
H17 11767 128 2276
H18 -307 1001 1395
H19 -844 1397 561
H20 2791 -959 633
H21 2848 140 795
H22 -852 -682 1890
H23 3188 1170 -5491
H24 1724 4513 -653